Relaxed molecules: computed positions (Å); atoms in the order of the SMILES, hydrogens last

atom x y z
C1 2.084 0.703 0.343
C2 1.042 1.547 1.028
O3 1.134 1.848 2.207
Si4 -0.455 2.272 0.079
O5 -0.828 1.449 -1.293
C6 -1.618 0.267 -1.328
C7 -0.984 -0.865 -0.610
C8 -0.384 -2.018 -1.000
C9 0.073 -2.660 0.197
C10 -0.278 -1.844 1.219
O11 -0.931 -0.747 0.750
H12 2.529 1.277 -0.473
H13 1.620 -0.177 -0.107
H14 2.853 0.406 1.052
H15 -0.078 3.627 -0.359
H16 -1.597 2.299 1.009
H17 -2.601 0.472 -0.897
H18 -1.749 -0.006 -2.372
H19 -0.277 -2.363 -2.013
H20 0.592 -3.597 0.282
H21 -0.148 -1.891 2.284

SMILES: CC(=O)[SiH2]OCc1ccco1

---

atom x y z
C1 -1.888 2.039 -1.253
S2 -1.886 2.336 0.519
C3 -1.292 0.799 1.081
N4 -0.999 -0.170 0.315
C5 -0.460 -1.358 0.943
P6 1.328 -1.664 0.551
C7 2.018 -0.012 0.954
C8 1.274 -1.532 -1.279
H9 -2.529 1.195 -1.488
H10 -0.880 1.834 -1.599
H11 -2.270 2.946 -1.715
H12 -1.197 0.760 2.170
H13 -1.007 -2.229 0.579
H14 -0.552 -1.337 2.038
H15 1.509 0.789 0.419
H16 3.076 0.000 0.694
H17 1.938 0.168 2.027
H18 0.753 -0.633 -1.604
H19 2.295 -1.523 -1.660
H20 0.770 -2.406 -1.692

SMILES: CS/C=N/CP(C)C